## Bond dissociation enthalpy by substituent, computed (isolated molecules, 298.15 K, from a machine-learned potential, ±0.5 kcal/mol)

substituent: molecule | product | bond dissociation enthalpy (kcal/mol)
- bromo: BrCCCCC1CC1 | BrC[CH]CCC1CC1 + [H] | 95.8
- methylthio: CSCCCCC1CC1 | CSC[CH]CCC1CC1 + [H] | 97.5
- mercapto: SCCCCC1CC1 | SC[CH]CCC1CC1 + [H] | 97.5
- chloro: ClCCCCC1CC1 | ClC[CH]CCC1CC1 + [H] | 97.9
- methylsulfonyl: CS(=O)(=O)CCCCC1CC1 | CS(=O)(=O)C[CH]CCC1CC1 + [H] | 98.0
- aminomethyl: NCCCCCC1CC1 | NCC[CH]CCC1CC1 + [H] | 98.6
- H: CCCCC1CC1 | C[CH]CCC1CC1 + [H] | 98.6
- tert-butyl: CC(C)(C)CCCCC1CC1 | CC(C)(C)C[CH]CCC1CC1 + [H] | 98.7
- hydroxymethyl: OCCCCCC1CC1 | OCC[CH]CCC1CC1 + [H] | 98.8
- methyl: CCCCCC1CC1 | CC[CH]CCC1CC1 + [H] | 98.9
- vinyl: C=CCCCCC1CC1 | C=CC[CH]CCC1CC1 + [H] | 99.1
- acetoxy: CC(=O)OCCCCC1CC1 | CC(=O)OC[CH]CCC1CC1 + [H] | 99.1
- acetyl: CC(=O)CCCCC1CC1 | CC(=O)C[CH]CCC1CC1 + [H] | 99.2
- phenyl: c1ccc(CCCCC2CC2)cc1 | [CH](CCC1CC1)Cc1ccccc1 + [H] | 99.3
- nitro: O=[N+]([O-])CCCCC1CC1 | O=[N+]([O-])C[CH]CCC1CC1 + [H] | 99.5
- carbamoyl: NC(=O)CCCCC1CC1 | NC(=O)C[CH]CCC1CC1 + [H] | 99.6
- trifluoromethyl: FC(F)(F)CCCCC1CC1 | FC(F)(F)C[CH]CCC1CC1 + [H] | 99.8
- cyano: N#CCCCCC1CC1 | N#CC[CH]CCC1CC1 + [H] | 99.8
- carboxy: O=C(O)CCCCC1CC1 | O=C(O)C[CH]CCC1CC1 + [H] | 99.9
- methoxy: COCCCCC1CC1 | COC[CH]CCC1CC1 + [H] | 99.9